Reaction enthalpies from bond strengths, computed (gas phase, 298.15 K, bond dissociation enthalpies in kJ/mol, machine-learned potential, ±2 kJ/mol):

C=CC1CCC(C(C)(C)C)CC1 + chloromethane, CCl → methane, C + C=CC1CCC(C(C)(C)CCl)CC1; broken H-C in C=CC1CCC(C(C)(C)C)CC1 425.5, C-Cl in chloromethane, CCl 349.7; formed H-C in methane, C 438.0, C-Cl in C=CC1CCC(C(C)(C)CCl)CC1 357.2; ΔH 775.2 - 795.2 = -20.0 kJ/mol